# Bond dissociation enthalpies (calculated, isolated molecules, 298.15 K, ±0.5 kcal/mol)

## CSN1CCNCC1

bond: radicals formed; bond dissociation enthalpy (kcal/mol)
- C-S: methyl radical ([CH3]) + [S]N1CCNCC1; 57.9
- N-S: C[S] + C1CNCC[N]1; 61.6
- C-H: [CH2]SN1CCNCC1 + hydrogen atom ([H]); 94.1
- C-H: CSN1[CH]CNCC1 + hydrogen atom ([H]); 93.7
- C-H: CSN1C[CH]NCC1 + hydrogen atom ([H]); 93.3
- N-H: CSN1CC[N]CC1 + hydrogen atom ([H]); 95.7

## FN1CCN(F)CC1

- F-N: fluorine atom ([F]) + FN1CC[N]CC1; 70.8
- C-H: FN1[CH]CN(F)CC1 + hydrogen atom ([H]); 97.5

## FN1CCN(S)CC1

- F-N: fluorine atom ([F]) + SN1CC[N]CC1; 71.8
- N-S: FN1CC[N]CC1 + sulfanyl radical ([SH]); 62.5
- C-H: FN1[CH]CN(S)CC1 + hydrogen atom ([H]); 97.4
- C-H: FN1C[CH]N(S)CC1 + hydrogen atom ([H]); 94.8
- S-H: FN1CCN([S])CC1 + hydrogen atom ([H]); 71.4